Geometry, computed (gas phase, Å, at the energy minimum)

**C=C[C@@]1(S)CN([Si](C)(C)C)CC[C@@H](O)S1, C10H21NOS2Si**

36
C=C[C@@]1(S)CN([Si](C)(C)C)CC[C@@H](O)S1 C10H21NOS2Si
C -2.4817 1.0122 3.5002
C -2.1983 1.3447 2.2431
C -0.9157 1.0823 1.4967
S 0.4154 0.4097 2.5393
C -1.2173 0.0190 0.4090
N -0.1921 -0.1828 -0.5879
Si 0.4846 -1.7458 -0.9183
C -0.5789 -2.7112 -2.1178
C 2.1645 -1.4838 -1.6854
C 0.6443 -2.7145 0.6646
C -0.1952 0.8064 -1.6687
C 0.8762 1.8853 -1.5372
C 1.0799 2.3313 -0.1072
O 1.8668 3.4981 -0.1365
S -0.4821 2.7095 0.7740
H -3.4545 1.2367 3.9125
H -1.7649 0.5111 4.1341
H -2.9534 1.8397 1.6401
H 0.4565 1.4508 3.3798
H -1.4143 -0.9149 0.9404
H -2.1577 0.3245 -0.0649
H -0.1213 -3.6707 -2.3667
H -0.7247 -2.1648 -3.0512
H -1.5645 -2.9127 -1.6946
H 2.8257 -0.9471 -1.0039
H 2.6281 -2.4435 -1.9203
H 2.1047 -0.9149 -2.6145
H -0.3177 -2.9148 1.1373
H 1.1010 -3.6810 0.4415
H 1.2767 -2.2031 1.3902
H -0.0679 0.3072 -2.6339
H -1.1781 1.2820 -1.6948
H 0.6025 2.7511 -2.1431
H 1.8393 1.5199 -1.9002
H 1.5519 1.5383 0.4733
H 2.0621 3.7457 0.7711

Rotational constants (GHz): 0.557, 0.365, 0.280

**C=C[C@@]1(S)CO[C@@H](CCCc2nnon2)[C@H]2N[C@@H](SC)O[C@]21Br, C13H19BrN4O3S2**

42
C=C[C@@]1(S)CO[C@@H](CCCc2nnon2)[C@H]2N[C@@H](SC)O[C@]21Br C13H19BrN4O3S2
C -2.9254 3.6482 -2.3679
C -2.0112 2.6986 -2.1884
C -1.7042 1.9843 -0.8973
S -2.3659 2.8330 0.5728
C -2.3881 0.5817 -0.9530
O -1.6636 -0.4684 -0.3478
C -0.9394 -0.0965 0.8131
C -0.4599 -1.3799 1.4552
C 0.2973 -1.1517 2.7616
C 1.2413 -2.3123 3.0898
C 2.3383 -2.3929 2.0874
N 2.3802 -3.3068 1.0488
N 3.4000 -3.0556 0.3617
O 4.0491 -1.9725 0.9346
N 3.3484 -1.5779 2.0290
C 0.2213 0.8420 0.4193
N 1.3727 0.1207 -0.1360
C 1.5081 0.4785 -1.5439
S 1.9074 -0.8589 -2.6588
C 0.6886 -2.0902 -2.1641
O 0.2492 1.0639 -1.8774
C -0.2026 1.7297 -0.7576
Br 0.7935 3.4728 -0.6260
H -3.5193 4.0326 -1.5515
H -3.0899 4.0597 -3.3529
H -1.4374 2.3324 -3.0320
H -1.7032 3.9816 0.3925
H -3.3834 0.6719 -0.5060
H -2.5024 0.2984 -1.9968
H -1.5945 0.4466 1.5033
H 0.1747 -1.8862 0.7298
H -1.3268 -2.0178 1.6312
H -0.4031 -1.0139 3.5860
H 0.9000 -0.2436 2.7096
H 0.7052 -3.2604 3.0835
H 1.6789 -2.1751 4.0772
H 0.5032 1.4451 1.2783
H 2.2246 0.3399 0.3612
H 2.2903 1.2254 -1.7113
H 1.0125 -2.6198 -1.2733
H -0.2741 -1.6173 -1.9911
H 0.6096 -2.7894 -2.9929

Rotational constants (GHz): 0.317, 0.135, 0.127

**C=C[C@@]1(SC)CCC[C@@H](CCO)C1, C11H20OS**

33
C=C[C@@]1(SC)CCC[C@@H](CCO)C1 C11H20OS
C 3.1879 -0.6898 1.8083
C 2.3435 0.2405 1.3610
C 1.2497 0.0406 0.3540
S 1.6980 1.0574 -1.1140
C 3.1696 0.2035 -1.6982
C 1.0142 -1.4242 -0.0093
C -0.1786 -1.6125 -0.9368
C -1.4475 -1.0160 -0.3379
C -1.2671 0.4614 -0.0018
C -2.4966 1.0610 0.6752
C -3.7687 1.0008 -0.1524
O -3.6318 1.6159 -1.4254
C -0.0495 0.6498 0.9020
H 3.1396 -1.7181 1.4792
H 3.9536 -0.4376 2.5277
H 2.4384 1.2605 1.7195
H 3.8696 0.0434 -0.8798
H 2.9212 -0.7449 -2.1697
H 3.6286 0.8550 -2.4383
H 0.8310 -1.9645 0.9256
H 1.9138 -1.8575 -0.4490
H -0.3216 -2.6765 -1.1313
H 0.0268 -1.1328 -1.8962
H -1.7090 -1.5601 0.5782
H -2.2753 -1.1445 -1.0361
H -1.0961 0.9994 -0.9373
H -2.6809 0.5443 1.6235
H -2.2898 2.1064 0.9296
H -4.0446 -0.0313 -0.3598
H -4.5934 1.4525 0.4064
H -3.3987 2.5362 -1.2879
H 0.1089 1.7131 1.1037
H -0.2450 0.1688 1.8672

Rotational constants (GHz): 1.211, 0.394, 0.374

**C=C[C@@]1(SC)CCC[C@H](CCO)C1, C11H20OS**

33
C=C[C@@]1(SC)CCC[C@H](CCO)C1 C11H20OS
C -1.8740 1.5919 0.3428
C -0.7659 1.9856 -0.2865
C 0.2802 1.1031 -0.9049
S 0.1471 1.3114 -2.7263
C -1.4985 0.6606 -3.0525
C 1.6810 1.6273 -0.5645
C 2.0223 1.3877 0.9019
C 1.9257 -0.0940 1.2424
C 0.5353 -0.6441 0.9394
C 0.4661 -2.1319 1.2730
C -0.8839 -2.7692 1.0199
O -1.8716 -2.0082 1.7100
C 0.1712 -0.3733 -0.5216
H -2.5757 2.3225 0.7197
H -2.1044 0.5493 0.5187
H -0.5851 3.0473 -0.4237
H -1.5405 -0.4159 -2.9051
H -1.7132 0.8823 -4.0954
H -2.2362 1.1532 -2.4218
H 2.4079 1.1081 -1.1965
H 1.7383 2.6895 -0.8110
H 3.0257 1.7626 1.1085
H 1.3320 1.9510 1.5354
H 2.1664 -0.2605 2.2944
H 2.6658 -0.6492 0.6541
H -0.1799 -0.1242 1.5797
H 0.7245 -2.2668 2.3260
H 1.2138 -2.6752 0.6864
H -0.8747 -3.8013 1.3797
H -1.1043 -2.7907 -0.0511
H -2.7119 -2.4612 1.6299
H -0.8368 -0.7325 -0.7325
H 0.8530 -0.9354 -1.1684

Rotational constants (GHz): 0.887, 0.519, 0.424

**C=C[C@@]1(SC)CCC[C@@H]2[C@@H]1CN2[Si](C)(C)C, C13H25NSSi**

41
C=C[C@@]1(SC)CCC[C@@H]2[C@@H]1CN2[Si](C)(C)C C13H25NSSi
C 1.2592 3.3441 -1.5946
C 1.5371 3.1376 -0.3074
C 1.0900 1.9547 0.4930
S 2.5789 1.0348 1.0425
C 3.4972 0.8362 -0.4954
C 0.3814 2.4657 1.7804
C -0.3139 1.3971 2.6425
C -1.3204 0.5240 1.8690
C -0.5161 -0.0143 0.7153
C 0.0285 1.0948 -0.1678
C 0.0343 0.0324 -1.2840
N -1.0342 -0.6708 -0.5127
Si -1.3650 -2.3652 -0.6560
C -1.8198 -2.6807 -2.4348
C 0.1201 -3.4108 -0.1995
C -2.7714 -2.7601 0.4997
H 1.6144 4.2280 -2.1044
H 0.6710 2.6416 -2.1694
H 2.1404 3.8580 0.2360
H 2.9164 0.3024 -1.2430
H 3.8115 1.7964 -0.8945
H 4.3741 0.2449 -0.2404
H 1.1046 3.0120 2.3887
H -0.3677 3.1888 1.4452
H 0.4421 0.7446 3.0860
H -0.8125 1.9039 3.4696
H -1.7195 -0.2540 2.5217
H -2.1570 1.1216 1.4994
H 0.3266 -0.5918 1.1222
H -0.8136 1.7572 -0.3931
H 0.9684 -0.5402 -1.3196
H -0.2500 0.3409 -2.2898
H -0.9994 -2.4133 -3.1031
H -2.0492 -3.7342 -2.6015
H -2.6921 -2.0931 -2.7222
H -0.1078 -4.4748 -0.2880
H 0.9703 -3.2014 -0.8514
H 0.4374 -3.2255 0.8283
H -2.4970 -2.5523 1.5353
H -3.6526 -2.1646 0.2606
H -3.0443 -3.8147 0.4369

Rotational constants (GHz): 0.685, 0.276, 0.254

**C=C[C@@]1(SC)CCC[C@@H]2[C@H]1CN2[Si](C)(C)C, C13H25NSSi**

41
C=C[C@@]1(SC)CCC[C@@H]2[C@H]1CN2[Si](C)(C)C C13H25NSSi
C 0.0307 0.4067 -4.0096
C 0.7386 0.7849 -2.9442
C 0.1843 1.3079 -1.6525
S 0.7356 3.0619 -1.5072
C -0.2158 3.8531 -2.8127
C -1.3354 1.1981 -1.5399
C -1.8432 1.5708 -0.1531
C -1.3021 0.5779 0.8683
C 0.2288 0.5739 0.9126
C 0.8900 0.6195 -0.4862
C 0.9696 -0.9171 -0.3832
N 0.8213 -0.7717 1.0772
Si 0.5806 -1.9717 2.2861
C -1.0967 -2.8074 2.2266
C 0.7673 -1.1189 3.9326
C 1.8880 -3.2716 2.0090
H -1.0498 0.4295 -4.0204
H 0.5259 0.0572 -4.9040
H 1.8224 0.7493 -2.9862
H -1.2572 3.9889 -2.5297
H 0.2365 4.8289 -2.9737
H -0.1472 3.2743 -3.7329
H -1.8077 1.8125 -2.3070
H -1.6192 0.1624 -1.7540
H -1.5305 2.5874 0.0954
H -2.9337 1.5540 -0.1466
H -1.6984 0.7765 1.8660
H -1.6427 -0.4217 0.5856
H 0.5955 1.3146 1.6249
H 1.9021 1.0154 -0.3878
H 1.8962 -1.3873 -0.7115
H 0.1234 -1.4200 -0.8683
H -1.9021 -2.1045 2.4444
H -1.2891 -3.2416 1.2433
H -1.1534 -3.6153 2.9592
H 0.6073 -1.8159 4.7565
H 1.7628 -0.6876 4.0391
H 0.0389 -0.3128 4.0398
H 1.8059 -4.0737 2.7439
H 1.7846 -3.7230 1.0203
H 2.8881 -2.8441 2.0797

Rotational constants (GHz): 0.878, 0.233, 0.222